Relaxed molecules: computed positions (Å); atoms in the order of the SMILES, hydrogens last

N#CC/C=N\CF

atom	x (Å)	y (Å)	z (Å)
N1	2.706	2.356	-0.146
C2	1.818	1.636	-0.318
C3	0.698	0.714	-0.493
C4	0.300	0.096	0.842
N5	-0.608	-0.749	1.082
C6	-1.482	-1.317	0.125
F7	-1.317	-0.878	-1.189
H8	0.982	-0.060	-1.203
H9	-0.141	1.250	-0.933
H10	0.882	0.429	1.697
H11	-2.505	-1.082	0.413
H12	-1.334	-2.395	0.122

Double bond: C4=N5
Triple bond: N1#C2

Cc1ccc(C(=O)CN)cc1

atom	x (Å)	y (Å)	z (Å)
C1	-3.023	0.684	-2.235
C2	-1.872	0.314	-1.345
C3	-0.766	1.152	-1.220
C4	0.286	0.825	-0.371
C5	0.251	-0.355	0.373
C6	1.353	-0.752	1.293
O7	1.298	-1.787	1.927
C8	2.560	0.170	1.428
N9	3.581	-0.283	2.347
C10	-0.854	-1.199	0.248
C11	-1.899	-0.868	-0.600
H12	-2.694	1.296	-3.072
H13	-3.767	1.255	-1.679
H14	-3.514	-0.204	-2.629
H15	-0.724	2.069	-1.793
H16	1.130	1.495	-0.301
H17	2.999	0.305	0.437
H18	2.206	1.155	1.737
H19	3.900	-1.200	2.063
H20	3.165	-0.427	3.259
H21	-0.870	-2.113	0.824
H22	-2.746	-1.534	-0.692

Double bond: C6=O7
Aromatic bonds: C2:C3, C2:C11, C3:C4, C4:C5, C5:C10, C10:C11